Geometry and vibrations (calculated, isolated molecules, Å, at the energy minimum)

C[C@@H]1C[C@@H](Sc2nc(O)nc3c2[C@@H](NO)CO3)CN[C@]1(C)C=O, C14H20N4O4S:

43
C[C@@H]1C[C@@H](Sc2nc(O)nc3c2[C@@H](NO)CO3)CN[C@]1(C)C=O
C -0.3873 0.4043 1.3579
H 0.4236 -1.3458 0.3955
C -1.7400 -0.9131 2.9170
H -2.5991 -0.9083 0.2522
H -0.9723 -3.6729 3.1056
C -1.7329 -1.5325 0.4854
H 0.2248 0.9202 -4.4284
C 1.2433 0.3607 -1.6041
H -2.8280 -2.5371 2.0326
C 3.4211 0.3576 -0.9598
C -1.8427 -2.0816 1.9149
O -2.2831 -2.3823 4.7537
N 2.1616 0.0136 -0.6881
S -0.4447 -0.0439 -1.3678
O 4.3380 0.0122 -0.0484
N 3.9044 1.0003 -2.0191
H -1.1718 1.1347 1.1551
C 1.6105 1.0228 -2.7563
N -0.0092 2.7557 -3.5668
C -0.7951 -3.1665 2.1608
H -0.7335 2.4007 -2.9478
N -0.5409 -0.0925 2.7223
C -2.9827 -0.0140 2.8600
C 2.9625 1.3103 -2.8869
C 0.8649 1.6316 -3.9040
H -3.8728 -0.6082 3.0616
H 1.9403 3.1234 -5.0851
C 2.0437 2.0842 -4.7888
H 0.2193 -2.7643 2.1741
H 0.2813 -0.6341 2.9643
H 2.1571 1.4543 -5.6680
C -1.7170 -1.3941 4.3576
H -1.1743 -0.7230 5.0492
H -2.9047 0.7757 3.6069
H 3.8609 -0.4416 0.6540
H 0.5661 0.9240 1.2843
C -0.4574 -0.7105 0.3151
H -3.0967 0.4571 1.8869
O 3.2606 1.9624 -4.0141
H 0.6297 4.4906 -3.1521
O 0.7464 3.6407 -2.7222
H -0.8354 -3.9106 1.3656
H -1.7386 -2.3605 -0.2250

Frequencies (harmonic, cm-1): 14, 31, 38, 52, 76, 87, 97, 118, 132, 149, 172, 192, 202, 210, 220, 240, 254, 258, 280, 306, 314, 323, 334, 356, 378, 393, 417, 433, 457, 474, 521, 529, 540, 550, 564, 603, 634, 661, 671, 711, 737, 768, 783, 791, 816, 854, 873, 888, 906, 907, 923, 936, 950, 981, 984, 994, 1006, 1016, 1044, 1070, 1073, 1082, 1107, 1115, 1142, 1150, 1181, 1192, 1205, 1222, 1225, 1244, 1247, 1264, 1275, 1278, 1311, 1321, 1344, 1347, 1366, 1369, 1378, 1381, 1386, 1392, 1407, 1415, 1418, 1452, 1485, 1490, 1490, 1498, 1502, 1508, 1511, 1518, 1522, 1522, 1635, 1646, 1780, 2926, 3033, 3038, 3046, 3056, 3058, 3067, 3079, 3088, 3094, 3104, 3117, 3126, 3140, 3144, 3153, 3460, 3498, 3809, 3835
Zero-point energy: 219.4 kcal/mol
Entropy at 298.15 K (vibrations below 60 cm^-1 counted as 60): 644.7 J/(mol K)
Rotational constants (GHz): 0.523, 0.119, 0.108

C[C@@H]1C[C@@H](Sc2nc(O)nc3c2[C@H](NO)CO3)CN[C@@]1(C)C=O, C14H20N4O4S:

43
C[C@@H]1C[C@@H](Sc2nc(O)nc3c2[C@H](NO)CO3)CN[C@@]1(C)C=O
S -0.5108 0.1476 -1.7665
H -2.0203 1.3787 4.5943
H -0.7666 2.3847 2.6031
H -0.8388 -1.2794 0.7458
O 1.4851 -2.0458 -5.5513
C -0.7350 1.6056 0.6203
H -3.4844 2.1069 1.2129
O 0.6700 0.2738 3.0840
C -2.7265 2.6431 1.7875
O 4.1239 -1.4510 -2.6692
C -1.7597 -0.7350 0.5389
H 0.2883 1.3016 0.8133
O 2.8574 -1.0590 1.6828
C 3.5609 -0.9633 -3.9138
N 3.5659 -1.3147 -0.4341
H 0.6147 -1.9622 -5.9462
H 4.0511 -0.0187 -4.1450
H -2.5016 3.5625 1.2478
H -2.3463 0.9468 -0.6501
H -0.7039 2.5441 0.0644
C -1.7160 0.4722 2.6475
C -1.4174 0.5392 -0.2379
H -3.3827 -0.1556 1.6553
N -2.4366 -0.4815 1.8076
N 1.3430 -0.5590 0.0678
C -0.4218 -0.2396 3.0139
C -2.4805 0.6200 3.9625
C 2.5706 -0.9745 0.3872
H -3.5112 0.9112 3.7634
H 1.5540 -2.7270 -3.7263
N 1.2084 -1.8697 -4.1505
C 2.0487 -0.7681 -3.6833
H 1.6888 0.1392 -4.1657
H -3.1673 2.9211 2.7432
H -2.3894 -1.3815 -0.0705
H -0.5677 -1.3119 3.2367
H 3.7732 -1.6923 -4.6892
C 2.0155 -0.7243 -2.1902
H -2.5012 -0.3288 4.4976
H 2.1159 -0.6860 2.1873
C 1.0599 -0.4236 -1.2353
C -1.4504 1.8240 1.9608
C 3.2403 -1.1698 -1.7008

Frequencies (harmonic, cm-1): 22, 46, 58, 75, 92, 119, 123, 135, 144, 156, 166, 193, 207, 224, 228, 239, 260, 270, 286, 307, 327, 343, 348, 355, 365, 389, 400, 435, 454, 471, 491, 527, 561, 587, 593, 633, 637, 668, 700, 728, 741, 750, 772, 812, 829, 843, 870, 878, 891, 907, 930, 934, 944, 971, 989, 993, 1017, 1030, 1042, 1053, 1084, 1087, 1099, 1115, 1161, 1176, 1182, 1191, 1200, 1229, 1237, 1254, 1258, 1276, 1282, 1301, 1315, 1327, 1330, 1344, 1360, 1377, 1382, 1385, 1395, 1396, 1408, 1418, 1424, 1447, 1471, 1490, 1497, 1500, 1504, 1505, 1507, 1513, 1520, 1522, 1621, 1645, 1774, 2944, 3020, 3033, 3039, 3044, 3056, 3066, 3074, 3092, 3102, 3117, 3117, 3123, 3128, 3155, 3157, 3457, 3524, 3646, 3836
Zero-point energy: 219.9 kcal/mol
Entropy at 298.15 K (vibrations below 60 cm^-1 counted as 60): 631.0 J/(mol K)
Rotational constants (GHz): 0.492, 0.146, 0.123

NCc1ccccc1C(=O)[C@@H]1CCc2ccccc21, C17H17NO:

36
NCc1ccccc1C(=O)[C@@H]1CCc2ccccc21
C 1.7692 -3.6981 -0.4372
C 0.4840 1.0875 -0.3135
C 2.2547 0.5995 1.4382
H 3.7995 -3.0165 -0.2258
C 0.0342 -2.1101 0.1218
C -1.1245 0.5235 -2.0869
C 0.8581 0.2519 0.9012
H -0.2520 0.2602 -2.6688
H -0.6379 3.2590 2.3362
C -0.9391 1.0128 -0.7932
H 3.6015 0.1734 -0.2169
H 2.2845 0.3661 2.5029
O 1.3250 1.6544 -0.9775
C -3.3220 1.2465 -0.5757
H 0.0797 0.3412 1.6553
C 2.3712 -1.4983 0.3064
H -1.7701 1.1963 2.0950
H -1.0145 -1.8580 0.2133
C -1.9099 1.9870 1.3531
H 2.4810 1.6543 1.3051
C 2.7527 -2.7598 -0.1300
H 4.0917 -0.6056 1.2880
H -4.5020 0.6204 -2.2525
C -3.5041 0.7262 -1.8512
H -0.3326 -4.1147 -0.5530
H -4.1814 1.5618 0.0024
H 2.0547 -4.6862 -0.7699
H -2.8527 2.4836 1.6037
N -0.7442 2.8628 1.4123
C 1.0191 -1.1826 0.4350
C 3.2316 -0.3202 0.6830
C -2.0491 1.3860 -0.0237
H -0.8488 3.6310 0.7619
H -2.5281 -0.0256 -3.6122
C 0.4197 -3.3763 -0.3132
C -2.3993 0.3664 -2.6135

Frequencies (harmonic, cm-1): 19, 41, 65, 95, 114, 120, 152, 183, 192, 244, 271, 275, 295, 306, 356, 391, 425, 436, 494, 518, 527, 542, 590, 593, 624, 675, 700, 726, 746, 756, 763, 781, 811, 840, 848, 870, 880, 889, 898, 932, 959, 970, 997, 1000, 1004, 1006, 1043, 1053, 1061, 1071, 1088, 1107, 1128, 1170, 1170, 1173, 1177, 1182, 1187, 1226, 1229, 1240, 1271, 1282, 1292, 1313, 1326, 1332, 1342, 1353, 1364, 1425, 1478, 1482, 1490, 1496, 1515, 1518, 1528, 1620, 1631, 1649, 1651, 1658, 1748, 3001, 3040, 3051, 3058, 3097, 3112, 3131, 3170, 3171, 3176, 3186, 3189, 3196, 3202, 3208, 3503, 3594
Zero-point energy: 188.8 kcal/mol
Entropy at 298.15 K (vibrations below 60 cm^-1 counted as 60): 528.2 J/(mol K)
Rotational constants (GHz): 0.620, 0.310, 0.246

N[C@@]1(OC(F)(F)F)CC[C@@H](OCn2ccnn2)CO1, C9H13F3N4O3:

32
N[C@@]1(OC(F)(F)F)CC[C@@H](OCn2ccnn2)CO1
F 2.4289 -2.6183 -3.2178
C -2.5705 1.8592 2.4704
H -0.9509 1.3709 0.0416
H 0.1947 0.2412 3.3578
H -3.4215 1.2199 2.6142
H 1.2398 -2.1692 1.0512
C -0.8148 0.1077 2.9678
O 1.9951 -0.4616 -2.7779
H -3.1819 3.8869 1.8175
H -1.4587 -0.3475 3.7148
H -0.1634 -2.3297 -0.0147
H -0.9558 -1.5123 -2.1533
C 0.3322 0.5539 -1.4805
C 2.9255 -1.3827 -3.0805
N -1.3029 1.4395 2.6805
C 0.6533 -1.6660 0.2876
F 3.9008 -1.4513 -2.1796
C -0.6214 0.3907 -0.3007
C -2.4315 3.1625 2.0742
H 0.8805 0.2461 1.2317
H -0.1635 1.0051 -2.3374
O 1.5394 -1.4181 -0.7896
C 0.0741 -0.3670 0.8185
N -1.1045 3.4716 2.0515
O -0.8417 -0.7288 1.8548
F 3.4749 -1.0337 -4.2353
H 1.1683 1.1908 -1.1964
N -0.0429 -1.5827 -2.5737
N -0.4245 2.4243 2.4126
H -1.5177 -0.1680 -0.5838
C 0.9224 -0.7831 -1.8935
H 0.2383 -2.5503 -2.6319

Frequencies (harmonic, cm-1): 25, 40, 46, 64, 74, 94, 128, 150, 200, 223, 255, 268, 283, 319, 329, 362, 390, 413, 445, 477, 490, 508, 542, 547, 571, 640, 652, 681, 711, 713, 748, 765, 790, 801, 836, 881, 892, 906, 956, 966, 1001, 1014, 1041, 1050, 1058, 1066, 1084, 1108, 1127, 1133, 1156, 1163, 1199, 1213, 1230, 1246, 1259, 1279, 1287, 1299, 1310, 1318, 1334, 1357, 1358, 1374, 1394, 1421, 1425, 1438, 1490, 1491, 1500, 1508, 1517, 1529, 1658, 3020, 3032, 3045, 3068, 3078, 3107, 3130, 3135, 3147, 3277, 3295, 3550, 3648
Zero-point energy: 154.6 kcal/mol
Entropy at 298.15 K (vibrations below 60 cm^-1 counted as 60): 549.6 J/(mol K)
Rotational constants (GHz): 0.996, 0.164, 0.157

N[C@@]1(OC(F)(F)F)CC[C@H](OCn2ccnn2)CO1, C9H13F3N4O3:

32
N[C@@]1(OC(F)(F)F)CC[C@H](OCn2ccnn2)CO1
F -2.8044 -3.1471 0.0571
C 0.3808 0.6480 0.1121
H -3.4362 1.0663 -1.5659
C 2.5518 -0.1967 -0.3063
H -0.6550 2.0400 -1.1286
F -4.3276 -1.6379 0.1669
C -0.7860 0.2561 0.9906
H 0.7214 1.2917 -1.9226
H -3.7727 0.5371 -0.0441
H -1.4825 0.3802 -2.7833
N 3.2450 0.3824 0.8260
C -1.0360 0.0397 -1.8494
C 3.6001 -0.1990 1.9930
F -4.2807 -3.0136 -1.4896
O -1.6247 -0.7134 0.3692
C -2.1354 -0.3107 -0.8628
C -0.1174 1.0997 -1.2537
N 3.5238 1.6998 0.8452
H 2.6552 0.5300 -1.1131
C -3.5153 -2.2966 -0.6743
H -0.4823 -0.8750 -2.0496
C 4.1267 0.8267 2.7321
H 3.4471 -1.2443 2.1864
N -3.0318 0.7827 -0.6850
H 3.0336 -1.1324 -0.5748
O -2.7624 -1.4872 -1.4338
H -1.3625 1.1497 1.2367
H 0.9264 1.4546 0.6097
N 4.0639 1.9714 1.9965
H -0.4310 -0.2167 1.9018
O 1.2270 -0.5016 -0.0092
H 4.5409 0.8162 3.7229

Frequencies (harmonic, cm-1): 15, 34, 38, 52, 61, 101, 128, 155, 192, 198, 246, 284, 319, 336, 346, 364, 386, 413, 431, 481, 493, 514, 534, 560, 633, 648, 667, 702, 711, 729, 768, 791, 793, 834, 850, 880, 881, 906, 941, 957, 961, 1000, 1038, 1044, 1062, 1068, 1084, 1087, 1113, 1132, 1135, 1146, 1179, 1202, 1230, 1245, 1251, 1280, 1295, 1306, 1316, 1323, 1348, 1366, 1370, 1392, 1403, 1417, 1428, 1434, 1480, 1489, 1492, 1498, 1510, 1530, 1657, 3043, 3056, 3061, 3069, 3072, 3104, 3133, 3140, 3145, 3276, 3295, 3534, 3627
Zero-point energy: 154.7 kcal/mol
Entropy at 298.15 K (vibrations below 60 cm^-1 counted as 60): 549.6 J/(mol K)
Rotational constants (GHz): 1.020, 0.160, 0.154

COC[Si](C)(C)c1ccc([C@@H](Oc2ccccc2)N(C)C)cc1Br, C19H26BrNO2Si:

50
COC[Si](C)(C)c1ccc([C@@H](Oc2ccccc2)N(C)C)cc1Br
H -2.0039 -4.4188 2.7254
C 2.9273 1.0042 -2.3264
H -6.4825 -3.6710 2.3260
C 4.4344 0.2142 -4.0301
C -0.6121 -0.9125 -0.1386
H -3.7606 -2.5182 0.3105
Si -2.0886 -2.0475 2.1276
H 0.4659 -0.1009 -1.8103
H -0.7298 0.4117 2.9428
C -1.3330 -3.7484 2.1860
C 4.6074 -0.6314 -1.7918
H 0.7126 2.0745 1.8624
C -0.9885 -0.8236 1.2026
Br -1.2198 -2.3523 -1.2252
C 3.3755 1.0217 -3.6477
H -2.7819 -0.4294 3.8861
H -5.9040 -3.4984 0.6516
H 2.8639 4.3871 -0.4382
H 2.1702 4.4422 -2.0708
H -0.1560 3.4788 -2.3765
C 0.2104 0.0156 -0.7677
O -4.6155 -2.9106 2.1614
H 5.0764 -1.2790 -1.0642
C 5.0612 -0.6155 -3.1021
H -6.4084 -2.0621 1.5688
H 1.4970 5.4540 -0.7784
C -0.2649 3.5669 -1.2899
C 1.5897 2.1403 -0.6776
C -5.9198 -3.0385 1.6443
H -0.9543 2.8001 -0.9435
H 2.5443 2.1760 -0.1433
C -3.7954 -2.1039 1.3243
C -0.4740 0.2842 1.8996
H 4.7750 0.2356 -5.0557
H -3.0023 -2.1021 4.3877
C 0.3492 1.2258 1.2989
H -4.2151 -1.0908 1.2419
H 5.8881 -1.2424 -3.4016
C 3.5383 0.1701 -1.3929
C 1.9365 4.4835 -1.0012
H -1.3911 -1.3804 4.4254
H 2.8827 1.6758 -4.3526
N 1.0074 3.4417 -0.5911
H -0.3782 -3.7253 2.7132
H 3.1821 0.1167 -0.3748
C -2.3277 -1.4209 3.8680
H -0.6909 4.5418 -1.0605
H -1.1634 -4.1585 1.1922
O 1.8715 1.8227 -2.0500
C 0.6947 1.0969 -0.0437

Frequencies (harmonic, cm-1): 12, 19, 24, 40, 44, 56, 73, 80, 82, 95, 109, 118, 130, 145, 156, 175, 186, 187, 205, 215, 222, 228, 237, 242, 246, 254, 299, 306, 336, 356, 369, 400, 410, 420, 446, 475, 492, 517, 553, 579, 622, 632, 656, 677, 694, 704, 707, 718, 745, 762, 765, 778, 825, 834, 845, 851, 865, 868, 895, 902, 911, 936, 964, 978, 987, 997, 997, 1018, 1047, 1050, 1074, 1097, 1104, 1121, 1141, 1155, 1158, 1170, 1183, 1189, 1194, 1209, 1219, 1234, 1240, 1267, 1279, 1286, 1289, 1292, 1325, 1327, 1332, 1358, 1366, 1401, 1408, 1442, 1459, 1463, 1467, 1470, 1473, 1476, 1489, 1490, 1490, 1497, 1503, 1507, 1512, 1516, 1527, 1532, 1583, 1635, 1640, 1650, 2962, 2992, 2996, 3000, 3024, 3025, 3029, 3033, 3050, 3083, 3091, 3113, 3113, 3118, 3123, 3132, 3133, 3134, 3180, 3183, 3190, 3197, 3202, 3208, 3214, 3214
Zero-point energy: 258.4 kcal/mol
Entropy at 298.15 K (vibrations below 60 cm^-1 counted as 60): 748.4 J/(mol K)
Rotational constants (GHz): 0.305, 0.097, 0.085